**Acidities of CCC1CCCC(C#N)C1 (calculated, gas phase, 298.15 K, ±0.02 eV)**

ion formed: atom | deprotonation enthalpy (eV)
- CCC1CCC[C-](C#N)C1: C | 16.237